**Tautomers (calculated, isolated molecules, 298.15 K, ±3 kJ/mol)**

tautomer A: tautomer B | ΔH (A to B) (kJ/mol) | ΔG (A to B) (kJ/mol)
CC(C)(C)c1ccc2c(C(=O)O)c[nH]c2c1: CC(C)(C)c1ccc2c(c1)N=CC2=C(O)O | 121.6 | 120.0
CC(C)(C)c1ccc2c(C(=O)O)c[nH]c2c1: CC(C)(C)c1ccc2c(c1)N=CC2C(=O)O | 70.9 | 70.3
C#CCOC(=O)CON=O: C#CCOC(O)=CON=O | 109.0 | 108.8